Calculated geometry and vibrations (isolated molecules, Å, at the energy minimum)

**O=C(O)c1ccc(CCO)o1, C7H8O4**

19
O=C(O)c1ccc(CCO)o1
O -2.0184 -0.1286 -2.5451
C -0.8218 -0.2151 -2.6361
O -0.1781 -0.5055 -3.7856
C 0.1222 -0.0304 -1.5385
C 1.4760 -0.1233 -1.4506
C 1.8019 0.1497 -0.0905
C 0.6244 0.3939 0.5493
C 0.2668 0.7020 1.9564
C -0.7281 -0.2991 2.5438
O -2.0346 -0.1389 2.0346
O -0.4111 0.2864 -0.3267
H -0.8658 -0.6125 -4.4542
H 2.1408 -0.3599 -2.2614
H 2.7787 0.1634 0.3595
H 1.1853 0.6950 2.5434
H -0.1695 1.7002 2.0245
H -0.3615 -1.3178 2.3823
H -0.8053 -0.1366 3.6169
H -2.0019 -0.2230 1.0779

Harmonic vibrations (cm^-1): 37, 75, 93, 132, 175, 194, 302, 348, 406, 434, 478, 524, 545, 628, 633, 696, 718, 777, 818, 872, 890, 934, 977, 990, 1036, 1068, 1101, 1142, 1200, 1216, 1225, 1264, 1281, 1364, 1388, 1392, 1428, 1437, 1468, 1518, 1577, 1639, 1810, 3013, 3051, 3107, 3108, 3263, 3279, 3781, 3819
Zero-point energy: 92.4 kcal/mol
Entropy at 298.15 K (vibrations below 60 cm^-1 counted as 60): 419.4 J/(mol K)
Rotational constants (GHz): 2.050, 0.719, 0.550

**O=C(O)c1ccc(CCl)o1, C6H5ClO3**

15
O=C(O)c1ccc(CCl)o1
O -0.8014 -1.4208 -2.9706
C -1.0846 -1.1491 -1.8313
O -2.2365 -1.5059 -1.2404
C -0.2022 -0.3887 -0.9472
C 1.0210 0.1523 -1.1993
C 1.4205 0.7904 0.0075
C 0.4088 0.5879 0.8974
C 0.2302 0.9765 2.3074
Cl 0.5478 -0.3976 3.4173
O -0.5907 -0.1284 0.3294
H -2.7350 -1.9953 -1.9069
H 1.5481 0.0906 -2.1340
H 2.3340 1.3244 0.1996
H 0.9274 1.7641 2.5700
H -0.7875 1.2997 2.5010

Harmonic vibrations (cm^-1): 46, 65, 109, 154, 180, 312, 349, 413, 512, 563, 627, 648, 699, 741, 753, 775, 827, 896, 907, 977, 993, 1035, 1138, 1172, 1227, 1256, 1282, 1307, 1402, 1423, 1478, 1585, 1642, 1798, 3108, 3175, 3264, 3280, 3775
Zero-point energy: 65.6 kcal/mol
Entropy at 298.15 K (vibrations below 60 cm^-1 counted as 60): 401.5 J/(mol K)
Rotational constants (GHz): 2.548, 0.599, 0.516

**O=C(O)c1ccc(Cl)o1, C5H3ClO3**

12
O=C(O)c1ccc(Cl)o1
O -0.6066 -0.1039 -2.6124
C -0.0015 0.4595 -1.7358
O 0.7760 1.5363 -1.9328
C -0.0424 0.0351 -0.3388
C -0.7262 -0.9859 0.2439
C -0.4013 -0.9481 1.6295
C 0.4560 0.0986 1.7645
Cl 1.2444 0.7305 3.1203
O 0.6929 0.7145 0.5925
H 0.7310 1.7261 -2.8782
H -1.3772 -1.6703 -0.2696
H -0.7449 -1.5924 2.4170

Harmonic vibrations (cm^-1): 74, 139, 140, 261, 310, 390, 489, 560, 562, 624, 653, 704, 772, 814, 894, 959, 964, 1032, 1133, 1189, 1237, 1252, 1390, 1410, 1528, 1635, 1798, 3274, 3287, 3777
Zero-point energy: 47.5 kcal/mol
Entropy at 298.15 K (vibrations below 60 cm^-1 counted as 60): 368.0 J/(mol K)
Rotational constants (GHz): 3.708, 0.797, 0.656

**O=C(OO)c1ccco1, C5H4O4**

13
O=C(OO)c1ccco1
O -0.6148 1.4790 -1.7331
C -0.0160 1.2323 -0.7115
O 0.7577 2.1336 -0.0815
O 0.7431 3.3741 -0.8035
C -0.0409 -0.0511 -0.0240
C -0.7037 -1.1942 -0.3488
C -0.3666 -2.1376 0.6631
C 0.4714 -1.4896 1.5147
O 0.6825 -0.2152 1.1141
H 0.1481 3.1367 -1.5463
H -1.3429 -1.3256 -1.2033
H -0.6979 -3.1564 0.7471
H 0.9802 -1.7860 2.4131

Harmonic vibrations (cm^-1): 71, 129, 151, 246, 372, 405, 479, 493, 604, 630, 762, 774, 860, 864, 900, 906, 911, 962, 1033, 1101, 1149, 1200, 1271, 1343, 1426, 1507, 1520, 1626, 1777, 3268, 3278, 3294, 3508
Zero-point energy: 55.5 kcal/mol
Entropy at 298.15 K (vibrations below 60 cm^-1 counted as 60): 362.0 J/(mol K)
Rotational constants (GHz): 4.815, 1.078, 0.880

**O=Cc1ccc(-c2ccc(C(F)(F)F)cc2)o1, C12H7F3O2**

24
O=Cc1ccc(-c2ccc(C(F)(F)F)cc2)o1
O -4.1148 -3.5848 -1.8815
C -3.0561 -2.9954 -1.8796
C -2.6647 -2.0646 -0.8312
C -3.2775 -1.6311 0.3080
C -2.3810 -0.7163 0.9149
C -1.2786 -0.6520 0.1039
C -0.0361 0.1012 0.1800
C 0.1956 0.9630 1.2562
C 1.3723 1.6895 1.3340
C 2.3301 1.5626 0.3324
C 3.6230 2.3146 0.4372
F 4.1340 2.5979 -0.7652
F 3.4765 3.4702 1.0933
F 4.5526 1.6082 1.0977
C 2.1124 0.7076 -0.7413
C 0.9338 -0.0202 -0.8181
O -1.4424 -1.4713 -0.9633
H -2.3132 -3.1279 -2.6826
H -4.2490 -1.9409 0.6492
H -2.5302 -0.1723 1.8302
H -0.5476 1.0689 2.0335
H 1.5438 2.3584 2.1642
H 2.8569 0.6163 -1.5183
H 0.7603 -0.6815 -1.6536

Harmonic vibrations (cm^-1): 8, 28, 46, 75, 101, 168, 171, 218, 235, 238, 278, 377, 403, 410, 416, 470, 509, 556, 587, 601, 624, 643, 683, 706, 755, 765, 791, 815, 850, 864, 896, 939, 979, 994, 995, 1004, 1035, 1040, 1081, 1100, 1132, 1179, 1208, 1209, 1244, 1250, 1308, 1324, 1345, 1358, 1386, 1426, 1454, 1527, 1578, 1618, 1636, 1669, 1742, 2967, 3196, 3206, 3215, 3221, 3264, 3277
Zero-point energy: 103.5 kcal/mol
Entropy at 298.15 K (vibrations below 60 cm^-1 counted as 60): 498.4 J/(mol K)
Rotational constants (GHz): 1.750, 0.169, 0.158

**O=Cc1ccc(B(O)O)o1, C5H5BO4**

15
O=Cc1ccc(B(O)O)o1
O -0.4326 -2.3634 -3.0559
C -0.2163 -1.2692 -2.5843
C -0.1903 -1.0092 -1.1500
C -0.3825 -1.8080 -0.0598
C -0.2285 -0.9668 1.0715
C 0.0478 0.2903 0.6071
B 0.3248 1.6561 1.2955
O 0.2999 1.7010 2.6502
O 0.5860 2.7802 0.5757
O 0.0721 0.2677 -0.7628
H -0.0236 -0.3893 -3.2194
H -0.6056 -2.8594 -0.0913
H -0.3084 -1.2387 2.1092
H 0.4825 2.5814 2.9850
H 0.5746 2.6273 -0.3707

Harmonic vibrations (cm^-1): 67, 91, 102, 190, 209, 253, 312, 409, 518, 520, 568, 609, 617, 633, 715, 763, 836, 912, 946, 994, 1006, 1016, 1033, 1036, 1154, 1231, 1244, 1355, 1369, 1428, 1460, 1564, 1618, 1746, 2965, 3263, 3276, 3862, 3868
Zero-point energy: 65.4 kcal/mol
Entropy at 298.15 K (vibrations below 60 cm^-1 counted as 60): 395.8 J/(mol K)
Rotational constants (GHz): 3.784, 0.712, 0.599